# Isomers (calculated, gas phase, 298.15 K)

## C4H11BrSi (±0.3 kcal/mol)

isomer: ΔH relative to the lowest isomer listed (kcal/mol)
C[Si](C)(C)CBr: 0.0
C[C@@H](Br)CC[SiH3]: 28.0
CCC[C@@H]([SiH3])Br: 30.7

## C7H13NO (±0.19 kcal/mol)

C=C[C@@H]1CCC[C@H](O)N1: 0.0
C=C[C@@H]1CCC[C@@H](O)N1: 0.5

## C3H5NO (±0.2 kcal/mol)

C=CC(N)=O: 0.0
CC(=O)C=N: 12.1
N=C[C@@H]1CO1: 40.3

## C11H13N5O3 (±0.8 kcal/mol)

O=C(Nc1nc2c(o1)CCCC2)OCc1c[nH]nn1: 0.0
O=C(OCCN(CO)c1nccnn1)c1cc[nH]c1: 12.9
CCn1cc(Oc2cc(N)cnc2C(=O)OC)nn1: 21.3
C[C@@H](c1cc(N)nn1C(=O)O)[C@H]1CCc2onnc21: 21.5
COC(=O)c1nn([C@@H](O)c2cn[nH]c2)c2c1NCC2: 23.8
COc1[nH]c(NO)c(N(C)C)c1C#Cc1nnco1: 110.2

## C5H8F2N2O (±0.5 kcal/mol)

CC(=O)N/C=N/CC(F)F: 0.0
N#CCC[C@@](N)(O)C(F)F: 5.6
N#C[C@@](N)(CO)CC(F)F: 12.8
N#C[C@@](O)(CCN)C(F)F: 13.4
N#C[C@@](N)(CCO)C(F)F: 16.7
NCCC(=O)/N=C/C(F)F: 19.5
CO[C@@](N)(C#N)CC(F)F: 21.8
COC[C@@](N)(C#N)C(F)F: 26.8

## C8H16O2Si (±0.2 kcal/mol)

CC(=O)CO/C=C/[Si](C)(C)C: 0.0
CC(=O)CO/C=C\[Si](C)(C)C: 2.0